Enthalpies of isomers, computed (isolated molecules, 298.15 K, from a machine-learned potential, ±0.3 kcal/mol):

C10H14BrNO2S

| isomer | enthalpy above the lowest of these (kcal/mol) |
| --- | --- |
| C#C[C@@]1(Br)C[C@@H]2C[C@@H](S(N)(=O)=O)CC[C@@H]21 | 0.0 |
| C#C[C@@]1(Br)C[C@@H]2C[C@H](S(N)(=O)=O)CC[C@@H]21 | 1.3 |
| C#C[C@@]1(Br)C[C@@H]2C[C@H](S(N)(=O)=O)CC[C@H]21 | 4.3 |
| C#C[C@@]1(Br)C[C@@H]2C[C@@H](S(N)(=O)=O)CC[C@H]21 | 5.9 |

C14H16ClN3O3S

| isomer | enthalpy above the lowest of these (kcal/mol) |
| --- | --- |
| O=C[C@@H]1S[C@@H](Cl)C[C@H]1NC(=O)c1ccc2c(c1)NC[C@H]2NO | 0.0 |
| O=C[C@@H]1S[C@@H](Cl)C[C@H]1NC(=O)c1ccc2c(c1)NC[C@@H]2NO | 0.9 |
| O=C[C@@H]1S[C@@H](Cl)C[C@@H]1NC(=O)c1ccc2c(c1)NC[C@@H]2NO | 2.0 |
| O=C[C@@H]1S[C@@H](Cl)C[C@@H]1NC(=O)c1ccc2c(c1)NC[C@H]2NO | 2.0 |